**Bond dissociation enthalpies of Nc1ccn[nH]1, calculated (isolated molecules, 298.15 K, machine-learned potential, ±0.4 kcal/mol)**

bond  radicals formed                       bond dissociation enthalpy (kcal/mol)
N-H   [NH]c1ccn[nH]1 + hydrogen atom ([H])  84.0
N-H   NC1=CC=N[N]1 + hydrogen atom ([H])    90.7
C-N   amino radical ([NH2]) + [c]1ccn[nH]1  108.6
C-H   Nc1c[c]n[nH]1 + hydrogen atom ([H])   116.5
C-H   Nc1[c]cn[nH]1 + hydrogen atom ([H])   120.6